Conformers of C=Cc1ccc(CC)cn1, computed (gas phase, atoms numbered as in the SMILES, hydrogens last, ±0.4 kJ/mol)

conformer: shape | relative energy (kJ/mol)
1: C1-C2-C3-C4 180°; C5-C6-C7-C8 88° | 0.00
2: C1-C2-C3-C4 -4°; C5-C6-C7-C8 84° | 2.51
3: C1-C2-C3-C4 180°; C5-C6-C7-C8 180° | 4.10